Vibrations, computed (gas phase, harmonic)

CC(=O)OCc1cccc(ON=O)c1, C9H9NO4:

Frequencies (harmonic, cm-1): 17, 46, 52, 70, 82, 127, 156, 171, 207, 289, 306, 345, 384, 436, 465, 495, 540, 604, 610, 630, 679, 705, 730, 812, 846, 860, 906, 930, 969, 987, 997, 1020, 1034, 1064, 1073, 1114, 1176, 1184, 1268, 1279, 1293, 1336, 1341, 1399, 1419, 1481, 1482, 1488, 1498, 1524, 1635, 1657, 1742, 1798, 3067, 3090, 3143, 3150, 3182, 3193, 3194, 3208, 3216
Zero-point energy: 107.5 kcal/mol
Entropy at 298.15 K (vibrations below 60 cm^-1 counted as 60): 490.1 J/(mol K)
Rotational constants (GHz): 1.732, 0.300, 0.279

CC(=O)OCc1cccc(P(=O)(O)O)c1, C9H11O5P:

Frequencies (harmonic, cm-1): 17, 21, 49, 70, 83, 108, 122, 171, 181, 208, 241, 290, 300, 317, 347, 394, 412, 433, 458, 482, 518, 541, 600, 625, 675, 704, 726, 812, 852, 865, 916, 927, 949, 953, 985, 1007, 1016, 1026, 1033, 1044, 1065, 1073, 1118, 1150, 1194, 1254, 1271, 1288, 1319, 1335, 1348, 1399, 1419, 1462, 1481, 1487, 1498, 1518, 1632, 1649, 1796, 3067, 3088, 3143, 3149, 3182, 3183, 3187, 3198, 3209, 3833, 3845
Zero-point energy: 123.4 kcal/mol
Entropy at 298.15 K (vibrations below 60 cm^-1 counted as 60): 527.3 J/(mol K)
Rotational constants (GHz): 1.117, 0.263, 0.242